Distorted molecules: calculated positions (Å) and forces (meV/Å, ±9); atoms in the order of the SMILES, hydrogens last

## N#C[C@@H]1C[C@H]1/C=C/Br

Energy above the relaxed shape: 5829 meV

atom,x (Å),y (Å),z (Å),Fx (meV/Å),Fy (meV/Å),Fz (meV/Å)
N1,-2.818,1.777,1.959,9776,-2553,-6160
C2,-1.672,1.420,1.175,-11716,2633,7289
C3,-1.128,0.587,0.202,3193,4921,-3673
C4,-1.109,-0.817,-0.019,2172,1235,2674
C5,0.101,-0.226,0.660,244,1490,2604
C6,1.358,-0.034,-0.031,-1621,2699,3544
C7,1.668,-0.691,-1.028,2114,-8500,-7261
Br8,3.481,-0.529,-1.828,-1358,-21,358
H9,-0.898,1.214,-0.775,-440,-1115,1994
H10,-1.814,-1.198,0.544,-3069,-3174,2336
H11,-0.981,-0.991,-0.986,283,-1477,-3657
H12,0.314,0.003,1.796,-1237,-1451,-2050
H13,2.084,0.691,0.237,109,934,807
H14,1.117,-1.934,-1.434,1550,4380,1194

## C=C[C@@H](OC/C=C\CF)c1ccco1

Energy above the relaxed shape: 1739 meV

atom,x (Å),y (Å),z (Å),Fx (meV/Å),Fy (meV/Å),Fz (meV/Å)
C1,0.676,2.133,2.958,-233,-200,-2873
C2,0.665,2.187,1.565,154,-167,5338
C3,0.079,1.127,0.818,-35,-4445,-1495
O4,-0.877,1.651,0.004,-2484,774,-2549
C5,-1.573,0.683,-0.910,613,2350,723
C6,-2.350,-0.226,-0.116,-582,-3843,547
C7,-2.221,-1.598,-0.163,-1966,705,783
C8,-1.381,-2.421,-1.097,-3079,-1011,-409
F9,-0.698,-3.323,-0.370,901,-1486,1085
C10,1.106,0.424,-0.100,1043,-3580,1455
C11,1.592,-0.941,-0.200,-3957,3765,2772
C12,2.636,-0.912,-1.020,3211,-1996,-3025
C13,2.801,0.335,-1.473,-888,322,1025
O14,1.907,1.130,-0.873,-396,2217,-529
H15,1.081,2.923,3.540,401,537,294
H16,0.264,1.288,3.515,14,231,-426
H17,1.098,2.968,1.020,520,1172,-566
H18,-0.443,0.299,1.428,1316,1027,-280
H19,-2.263,1.347,-1.450,577,-192,-208
H20,-0.875,0.144,-1.546,147,430,-158
H21,-3.138,0.136,0.526,160,365,173
H22,-2.946,-2.203,0.499,1301,914,-1091
H23,-2.057,-3.051,-1.843,1316,1594,1283
H24,-0.660,-1.844,-1.566,1090,1138,-1446
H25,1.174,-1.690,0.377,-543,-1554,744
H26,3.202,-1.751,-1.416,-124,155,342
H27,3.349,0.811,-2.190,1523,777,-1509

## C=CC[C@@H](C=O)/C=C/[SiH3]

Energy above the relaxed shape: 5378 meV

atom,x (Å),y (Å),z (Å),Fx (meV/Å),Fy (meV/Å),Fz (meV/Å)
C1,-0.674,-0.397,3.046,-571,5685,-2943
C2,-0.039,0.515,2.188,2340,-3543,1907
C3,1.336,0.076,1.383,-1232,2192,1743
C4,1.098,0.517,-0.029,-2118,2070,-296
C5,2.316,0.381,-0.817,-1282,-822,-5893
O6,3.341,-0.167,-0.615,2237,-568,2336
C7,0.007,-0.278,-0.820,-3104,803,-1421
C8,-1.122,0.407,-1.717,5821,-9719,4084
Si9,-2.288,-0.779,-2.335,-1264,6017,-2705
H10,-0.547,-1.341,2.744,554,-3843,-71
H11,-1.666,-0.028,3.314,367,-487,823
H12,-0.261,1.552,2.310,27,691,-424
H13,2.290,0.779,1.821,-2474,-2595,-1049
H14,1.449,-1.042,1.268,360,1145,1212
H15,0.703,1.598,-0.044,909,-1232,-129
H16,2.111,0.400,-1.990,-145,1192,1584
H17,0.055,-1.411,-0.558,-302,1865,-1028
H18,-1.008,1.311,-1.483,189,7494,856
H19,-3.553,-0.222,-1.976,-1166,-274,258
H20,-2.077,-0.693,-3.793,-522,277,-423
H21,-1.986,-1.998,-2.264,1379,-6348,1575

## CC(=O)C[C@@H](Br)COC(C)=O

Energy above the relaxed shape: 2578 meV

atom,x (Å),y (Å),z (Å),Fx (meV/Å),Fy (meV/Å),Fz (meV/Å)
C1,-1.832,-0.869,2.067,5676,2452,-3117
C2,-1.613,-1.043,0.506,195,3857,4052
O3,-1.763,-2.074,0.007,-353,-4381,-2436
C4,-1.382,0.220,-0.321,-2258,2240,3407
C5,-0.858,-0.067,-1.656,-3093,-1745,-519
Br6,-0.988,1.497,-2.574,-7,2799,-2147
C7,0.496,-0.578,-1.630,2290,2954,-4394
O8,1.509,0.482,-1.140,-3404,-2260,-3975
C9,1.681,0.371,0.105,4521,2656,3709
C10,2.759,1.463,0.461,1960,-1239,-215
O11,1.332,-0.429,0.919,-1329,-1100,89
H12,-2.449,-0.086,2.187,-2557,2559,652
H13,-2.075,-1.691,2.554,-1482,-3852,1738
H14,-0.841,-0.502,2.543,-1316,-587,-982
H15,-0.775,1.049,0.261,-1104,-1763,-1146
H16,-2.494,0.681,-0.355,2391,-859,-185
H17,-1.640,-0.762,-2.205,2092,798,1195
H18,0.789,-0.880,-2.674,172,660,1095
H19,0.589,-1.359,-1.046,485,-3793,3038
H20,3.175,1.359,1.507,-1063,280,-1036
H21,2.426,2.469,0.197,55,-171,242
H22,3.702,1.226,-0.198,-1869,496,936

## CC(C)(C)COC(=S)CCC#N

Energy above the relaxed shape: 8263 meV

atom,x (Å),y (Å),z (Å),Fx (meV/Å),Fy (meV/Å),Fz (meV/Å)
C1,-0.273,1.039,-3.014,16562,-1865,12864
C2,-0.552,0.796,-1.382,1260,-439,-3587
C3,-1.533,-0.363,-1.325,-3829,4058,2343
C4,-1.030,2.138,-0.904,-2741,-2778,4079
C5,0.816,0.303,-0.815,-4273,14007,5866
O6,0.613,0.142,0.637,-5681,1614,-3330
C7,1.403,-0.254,1.455,8497,-1289,-1577
S8,3.115,-0.518,0.781,-2824,-12,2174
C9,0.964,-0.375,2.807,2908,-5617,-771
C10,0.800,-1.999,3.067,-2690,1454,-4750
C11,-0.390,-2.622,2.080,20019,7410,16919
N12,-1.153,-2.855,1.435,-17430,-5633,-14734
H13,-0.974,1.226,-3.422,-15903,4487,-9221
H14,0.182,0.185,-3.297,1140,-2936,-1491
H15,0.573,1.793,-3.047,-1352,-391,-289
H16,-1.889,-0.582,-0.308,701,-167,53
H17,-1.281,-1.209,-1.783,1609,-3347,-1781
H18,-2.544,-0.086,-1.760,1190,92,-47
H19,-0.359,2.900,-0.996,2570,1690,503
H20,-1.834,2.576,-1.451,-1146,-537,-584
H21,-1.448,1.942,0.242,1188,1139,-2661
H22,1.637,1.091,-0.822,-1036,-908,-491
H23,1.118,-0.453,-1.137,4493,-11867,-5116
H24,1.761,-0.075,3.394,1440,457,1482
H25,0.173,0.185,2.946,-4377,2266,1004
H26,1.679,-2.561,2.849,672,-4,67
H27,0.452,-2.018,4.013,-973,-887,3079

## C#CCCC(F)=S

Energy above the relaxed shape: 8026 meV

atom,x (Å),y (Å),z (Å),Fx (meV/Å),Fy (meV/Å),Fz (meV/Å)
C1,-2.332,-1.253,0.288,21999,12431,4339
C2,-0.849,-0.668,0.615,-17577,-9285,-4175
C3,0.197,-0.007,1.087,6682,-5352,-9846
C4,0.499,0.944,-0.014,-213,1686,-1899
C5,0.943,0.327,-1.512,-1221,-2478,7153
F6,0.902,1.298,-2.250,187,3663,-4241
S7,1.332,-1.202,-1.767,166,104,-501
H8,-3.061,-1.738,0.190,-10357,-7375,-1676
H9,0.011,0.361,1.868,-1990,5655,11348
H10,0.991,-0.847,1.157,-508,1580,180
H11,1.338,1.493,0.365,681,928,-495
H12,-0.436,1.679,-0.118,2151,-1555,-185